**Calculated tautomeric equilibria (gas phase, 298.15 K, from a machine-learned potential, ±1.7 kJ/mol)**

tautomer A	tautomer B	ΔH (A to B) (kJ/mol)	ΔG (A to B) (kJ/mol)	B at equilibrium (%)
NC=CP	N=CCP	5	4	18
O=CCCC(=O)C(=O)O	O=C(O)C(=O)CC=CO	43	41	<1
O=CCCC(=O)C(=O)O	O=CC=CC(O)=C(O)O	93	96	<1
O=CCCC(=O)C(=O)O	O=CC=CC(=O)C(O)O	104	100	<1
O=CCCC(=O)C(=O)O	O=C(O)C(O)=CC=CO	24	28	<1
COc1nnc(NN)s1	COc1n[nH]c(=NN)s1	12	10	2